**Calculated isomers (isolated molecules, 298.15 K)**

C8H15NO (±0.8 kJ/mol):

isomer	relative enthalpy (kJ/mol)
N[C@@H]1CC[C@@H]2CCCO[C@H]21	6
N[C@@H]1CC[C@H]2CCCO[C@H]21	2
N[C@@H]1CC[C@H]2CCCO[C@@H]21	7
N[C@@H]1CC[C@@H]2CCCO[C@@H]21	0

C15H15F3 (±3 kJ/mol):

isomer	relative enthalpy (kJ/mol)
FC(F)(F)c1ccc(/C=C/[C@@H]2C[C@@H]2C2CC2)cc1	126
FC(F)(F)c1ccc(CC=C=CC2CCC2)cc1	145
C=C[C@@H]1CCC=C[C@H]1c1ccc(C(F)(F)F)cc1	0
CC#C[C@@H]1CC[C@H](c2ccc(C(F)(F)F)cc2)C1	57

C12H18BrN3O2 (±1.2 kJ/mol):

isomer	relative enthalpy (kJ/mol)
COC(=O)[C@@]1(Br)[C@@H](N)[C@H](NC2CCCC2)[C@@H]1C#N	13
COC(=O)[C@@]1(Br)[C@@H](N)[C@@H](NC2CCCC2)[C@@H]1C#N	3
COC(=O)[C@@]1(Br)[C@H](C#N)[C@@H](NC2CCCC2)[C@@H]1N	4
COC(=O)[C@@]1(Br)[C@H](N)[C@@H](NC2CCCC2)[C@H]1C#N	0

C8H13NO3 (±2 kJ/mol):

isomer	relative enthalpy (kJ/mol)
CCCC(=O)C(=O)CNC(C)=O	21
C=C[C@@H](NC(C)=O)O/C=C/OC	208
C=C[C@@H](O/C=C\CCO)C(N)=O	149
C=C[C@@H](COC)O/C=C\C(N)=O	190
C=C[C@@H](CO)O/C=C/NC(C)=O	176
COC(=O)CC(=O)/C=C/CCN	96
COC(=O)C/C=C/C(=O)CCN	88
CC(=O)CCC(=O)C(=O)CCN	66
CC(C)CC(=O)/C=C\C[N+](=O)[O-]	344
CC(C)CC(=O)C(=O)CC(N)=O	0
CN(C)CC(=O)C(=O)C[C@@H]1CO1	259
CC(=O)OC/C=C/C(=O)CCN	81